**Conformers, computed (gas phase, atoms numbered as in the SMILES, hydrogens last, ±0.1 kcal/mol)**

NS(=O)(=O)[C@]1(Br)CC[C@@H]2[C@](Oc3nnsn3)(CNC1)OC[C@]2(F)Cl:

conformer: shape, energy above the lowest (kcal/mol)
- 1: H25-N1-S2-O3 -19°; N1-S2-C5-Br6 -62°; C9-C10-O11-C12 -63°; C10-O11-C12-N13 178°, 0.00
- 2: H25-N1-S2-O3 -117°; N1-S2-C5-Br6 58°; C9-C10-O11-C12 66°; C10-O11-C12-N13 173°, 0.30
- 3: H25-N1-S2-O3 -116°; N1-S2-C5-Br6 57°; C9-C10-O11-C12 -60°; C10-O11-C12-N13 -9°, 0.33
- 4: H25-N1-S2-O3 -6°; N1-S2-C5-Br6 180°; C9-C10-O11-C12 66°; C10-O11-C12-N13 -4°, 1.10

CN(/C=C\P(C)C)CCO:

- 1: C1-N2-C3-C4 3°; C3-C4-P5-C6 126°; C1-N2-C8-C9 70°; N2-C8-C9-O10 64°; C8-C9-O10-H26 -58°, 0.00
- 2: C1-N2-C3-C4 161°; C3-C4-P5-C6 133°; C1-N2-C8-C9 117°; N2-C8-C9-O10 -59°; C8-C9-O10-H26 63°, 0.86
- 3: C1-N2-C3-C4 14°; C3-C4-P5-C6 124°; C1-N2-C8-C9 -136°; N2-C8-C9-O10 57°; C8-C9-O10-H26 -49°, 1.26